## Conformers of N#Cc1ccc([C@@H]2C=CCC[C@H]2Cl)cc1 (calculated, gas phase, atoms numbered as in the SMILES, hydrogens last, machine-learned potential, ±0.1 kcal/mol)

conformer  shape            ΔE (kcal/mol)
1          C5-C6-C7-C8 45°  0.00
2          C5-C6-C7-C8 28°  0.42